Computed proton affinities of CC(=O)CCNC(=O)CCl (isolated molecules, 298.15 K, ±2 kJ/mol)

| ion formed | atom | proton affinity (kJ/mol) |
| --- | --- | --- |
| CC(=O)CCNC(=[OH+])CCl | O | 915.7 |